## Geometry of C[S@@](=O)c1ccc(CC(=O)O)s1, C7H8O3S2, calculated (gas phase, Å, at the energy minimum)

Rotational constants (GHz): 1.817, 0.352, 0.336

20
C7H8O3S2
C -0.15 -0.00 3.52
S 1.50 0.35 2.90
O 2.27 -0.90 3.08
C 1.06 0.48 1.20
C 1.03 1.63 0.46
C 0.63 1.40 -0.88
C 0.38 0.08 -1.13
C -0.05 -0.53 -2.43
C -1.51 -0.92 -2.46
O -2.31 -0.76 -1.58
O -1.82 -1.50 -3.64
S 0.63 -0.90 0.26
H -0.51 -0.92 3.06
H -0.06 -0.13 4.60
H -0.81 0.84 3.29
H 1.29 2.60 0.87
H 0.54 2.17 -1.63
H 0.54 -1.42 -2.67
H 0.11 0.18 -3.24
H -2.76 -1.72 -3.60